Calculated tautomeric equilibria (gas phase, 298.15 K, ±0.6 kcal/mol):

{"tautomer_a": "COC(=O)N1CCC(C(N)=O)CC1=O", "tautomer_b": "COC(=O)N1CCC(C(=N)O)CC1=O", "delta_h_a_to_b_kcal_per_mol": 12.0, "delta_g_a_to_b_kcal_per_mol": 12.6}
{"tautomer_a": "COC(=O)N1CCC(C(N)=O)CC1=O", "tautomer_b": "COC(=O)N1CCC(C(=N)O)C=C1O", "delta_h_a_to_b_kcal_per_mol": 21.3, "delta_g_a_to_b_kcal_per_mol": 22.6}
{"tautomer_a": "COC(=O)N1CCC(C(N)=O)CC1=O", "tautomer_b": "COC(=O)N1CCC(C(N)=O)C=C1O", "delta_h_a_to_b_kcal_per_mol": 8.6, "delta_g_a_to_b_kcal_per_mol": 9.6}
{"tautomer_a": "COC(=O)N1CCC(C(N)=O)CC1=O", "tautomer_b": "COC(=O)N1CCC(=C(N)O)CC1=O", "delta_h_a_to_b_kcal_per_mol": 22.6, "delta_g_a_to_b_kcal_per_mol": 22.8}
{"tautomer_a": "C=CCCSSC[N+](=O)[O-]", "tautomer_b": "C=CCCSSC=[N+]([O-])O", "delta_h_a_to_b_kcal_per_mol": 11.3, "delta_g_a_to_b_kcal_per_mol": 11.6}
{"tautomer_a": "CCNC(=O)CN(C)C", "tautomer_b": "CCN=C(O)CN(C)C", "delta_h_a_to_b_kcal_per_mol": 13.3, "delta_g_a_to_b_kcal_per_mol": 13.6}
{"tautomer_a": "CCNC(=O)CN(C)C", "tautomer_b": "CCNC(O)=CN(C)C", "delta_h_a_to_b_kcal_per_mol": 22.2, "delta_g_a_to_b_kcal_per_mol": 22.1}
{"tautomer_a": "C#CCC(=O)N=Cc1ccc(C(F)(F)F)cc1", "tautomer_b": "C#CC=C(O)N=Cc1ccc(C(F)(F)F)cc1", "delta_h_a_to_b_kcal_per_mol": 4.0, "delta_g_a_to_b_kcal_per_mol": 4.6}
{"tautomer_a": "CC(C)C(Cc1ccccc1)=NO", "tautomer_b": "CC(C)C(Cc1ccccc1)N=O", "delta_h_a_to_b_kcal_per_mol": 17.3, "delta_g_a_to_b_kcal_per_mol": 16.7}
{"tautomer_a": "CC(C)(O)CC(=O)O", "tautomer_b": "CC(C)(O)C=C(O)O", "delta_h_a_to_b_kcal_per_mol": 24.2, "delta_g_a_to_b_kcal_per_mol": 23.5}